# Computed bond strengths (gas phase, 298.15 K, ±0.5 kcal/mol)

## CSC1CC(Cc2ccccc2)OC1=O

bond: radicals formed; bond dissociation enthalpy (kcal/mol)
- C-S: [CH3] + O=C1OC(Cc2ccccc2)CC1[S]; 76.0
- C-S: C[S] + O=C1[CH]CC(Cc2ccccc2)O1; 67.5
- C-C: CSC1C[CH]OC1=O + [CH2]c1ccccc1; 78.8
- C-C: [CH2]C1CC(SC)C(=O)O1 + [c]1ccccc1; 104.5
- C-H: [CH2]SC1CC(Cc2ccccc2)OC1=O + [H]; 95.1
- C-H: CS[C]1CC(Cc2ccccc2)OC1=O + [H]; 83.8
- C-H: CSC1[CH]C(Cc2ccccc2)OC1=O + [H]; 98.7
- C-H: CSC1C[C](Cc2ccccc2)OC1=O + [H]; 96.5
- C-H: CSC1CC([CH]c2ccccc2)OC1=O + [H]; 90.5
- C-H: CSC1CC(Cc2[c]cccc2)OC1=O + [H]; 112.3
- C-H: CSC1CC(Cc2c[c]ccc2)OC1=O + [H]; 112.7
- C-H: CSC1CC(Cc2cc[c]cc2)OC1=O + [H]; 112.9

## CSC1CC(Cl)C(=O)O1

- C-S: [CH3] + O=C1OC([S])CC1Cl; 75.8
- C-S: C[S] + O=C1O[CH]CC1Cl; 72.8
- C-Cl: CSC1C[CH]C(=O)O1 + [Cl]; 75.1
- C-H: [CH2]SC1CC(Cl)C(=O)O1 + [H]; 95.8
- C-H: CS[C]1CC(Cl)C(=O)O1 + [H]; 93.8
- C-H: CSC1[CH]C(Cl)C(=O)O1 + [H]; 98.7
- C-H: CSC1C[C](Cl)C(=O)O1 + [H]; 90.2

## CSC1CC(F)C(=O)O1

- C-S: [CH3] + O=C1OC([S])CC1F; 76.4
- C-S: C[S] + O=C1O[CH]CC1F; 72.7
- C-F: CSC1C[CH]C(=O)O1 + [F]; 103.2
- C-H: [CH2]SC1CC(F)C(=O)O1 + [H]; 95.8
- C-H: CS[C]1CC(F)C(=O)O1 + [H]; 93.8
- C-H: CSC1[CH]C(F)C(=O)O1 + [H]; 100.5
- C-H: CSC1C[C](F)C(=O)O1 + [H]; 93.5

## CSC1CC(F)OC1=O

- C-S: [CH3] + O=C1OC(F)CC1[S]; 76.3
- C-S: C[S] + O=C1[CH]CC(F)O1; 66.9
- C-F: CSC1C[CH]OC1=O + [F]; 117.1
- C-H: [CH2]SC1CC(F)OC1=O + [H]; 95.4
- C-H: CS[C]1CC(F)OC1=O + [H]; 83.8
- C-H: CSC1[CH]C(F)OC1=O + [H]; 100.3
- C-H: CSC1C[C](F)OC1=O + [H]; 102.2

## CSC1CC(N(C)C)OC1=O

- C-S: [CH3] + CN(C)C1CC([S])C(=O)O1; 76.4
- C-S: C[S] + CN(C)C1C[CH]C(=O)O1; 67.0
- C-N: CSC1C[CH]OC1=O + C[N]C; 83.9
- C-N: C[N]C1CC(SC)C(=O)O1 + [CH3]; 81.8
- C-H: [CH2]SC1CC(N(C)C)OC1=O + [H]; 96.4
- C-H: CS[C]1CC(N(C)C)OC1=O + [H]; 83.9
- C-H: CSC1[CH]C(N(C)C)OC1=O + [H]; 98.0
- C-H: CSC1C[C](N(C)C)OC1=O + [H]; 94.7
- C-H: [CH2]N(C)C1CC(SC)C(=O)O1 + [H]; 96.7

## CSC1CC(N)OC1=O

- C-S: [CH3] + NC1CC([S])C(=O)O1; 76.4
- C-S: C[S] + NC1C[CH]C(=O)O1; 68.2
- C-N: CSC1C[CH]OC1=O + [NH2]; 92.6
- C-H: [CH2]SC1CC(N)OC1=O + [H]; 95.1
- C-H: CS[C]1CC(N)OC1=O + [H]; 85.3
- C-H: CSC1[CH]C(N)OC1=O + [H]; 99.6
- C-H: CSC1C[C](N)OC1=O + [H]; 97.7
- N-H: CSC1CC([NH])OC1=O + [H]; 104.1

## CSC1CC(NC(C)=O)C(=O)O1

- C-S: [CH3] + CC(=O)NC1CC([S])OC1=O; 75.8
- C-S: C[S] + CC(=O)NC1C[CH]OC1=O; 72.8
- C-N: CSC1C[CH]C(=O)O1 + CC([NH])=O; 91.1
- C-N: CSC1CC([NH])C(=O)O1 + C[C]=O; 96.6
- C-C: CSC1CC(N[C]=O)C(=O)O1 + [CH3]; 89.7
- C-H: [CH2]SC1CC(NC(C)=O)C(=O)O1 + [H]; 95.5
- C-H: CS[C]1CC(NC(C)=O)C(=O)O1 + [H]; 93.9
- C-H: CSC1[CH]C(NC(C)=O)C(=O)O1 + [H]; 101.1
- C-H: CSC1C[C](NC(C)=O)C(=O)O1 + [H]; 84.1
- N-H: CSC1CC([N]C(C)=O)C(=O)O1 + [H]; 107.9
- C-H: [CH2]C(=O)NC1CC(SC)OC1=O + [H]; 98.4

## CSC1CC(O)C(=O)O1

- C-S: [CH3] + O=C1OC([S])CC1O; 76.1
- C-S: C[S] + O=C1O[CH]CC1O; 72.8
- C-O: CSC1C[CH]C(=O)O1 + [OH]; 89.6
- C-H: [CH2]SC1CC(O)C(=O)O1 + [H]; 95.6
- C-H: CS[C]1CC(O)C(=O)O1 + [H]; 93.9
- C-H: CSC1[CH]C(O)C(=O)O1 + [H]; 101.5
- C-H: CSC1C[C](O)C(=O)O1 + [H]; 84.9
- O-H: CSC1CC([O])C(=O)O1 + [H]; 109.0